Conformers, calculated (gas phase, atoms numbered as in the SMILES, hydrogens last, machine-learned potential, ±0.4 kJ/mol):

CS[C@@H]1CC[C@@H](NC(C)=O)C[C@@H]1C(C)=O

{"conformer": "1", "shape": "C1-S2-C3-C4 -164°; C5-C6-N7-C8 -164°; C6-N7-C8-C9 179°; C11-C12-C13-C14 116°; S2 on C3 equatorial; N7 on C6 equatorial; C13 on C12 axial", "delta_e_kj_per_mol": 0.0}
{"conformer": "2", "shape": "C1-S2-C3-C4 -165°; C5-C6-N7-C8 62°; C6-N7-C8-C9 -177°; C11-C12-C13-C14 126°; S2 on C3 equatorial; N7 on C6 equatorial; C13 on C12 axial", "delta_e_kj_per_mol": 0.5}
{"conformer": "3", "shape": "C1-S2-C3-C4 -68°; C5-C6-N7-C8 -164°; C6-N7-C8-C9 -179°; C11-C12-C13-C14 108°; S2 on C3 equatorial; N7 on C6 equatorial; C13 on C12 axial", "delta_e_kj_per_mol": 2.8}
{"conformer": "4", "shape": "C1-S2-C3-C4 -80°; C5-C6-N7-C8 -77°; C6-N7-C8-C9 -180°; C11-C12-C13-C14 -13°; S2 on C3 axial; N7 on C6 axial; C13 on C12 equatorial", "delta_e_kj_per_mol": 3.0}
{"conformer": "5", "shape": "C1-S2-C3-C4 -65°; C5-C6-N7-C8 -78°; C6-N7-C8-C9 177°; C11-C12-C13-C14 127°; S2 on C3 equatorial; N7 on C6 equatorial; C13 on C12 axial", "delta_e_kj_per_mol": 4.6}

CS[C@@H]1CC[C@@H](NC(C)=O)C[C@H]1C(C)=O

{"conformer": "1", "shape": "C1-S2-C3-C4 -127°; C5-C6-N7-C8 -161°; C6-N7-C8-C9 -177°; C11-C12-C13-C14 -100°; S2 on C3 equatorial; N7 on C6 equatorial; C13 on C12 equatorial", "delta_e_kj_per_mol": 0.0}
{"conformer": "2", "shape": "C1-S2-C3-C4 -79°; C5-C6-N7-C8 -79°; C6-N7-C8-C9 176°; C11-C12-C13-C14 -119°; S2 on C3 equatorial; N7 on C6 equatorial; C13 on C12 equatorial", "delta_e_kj_per_mol": 2.6}
{"conformer": "3", "shape": "C1-S2-C3-C4 -58°; C5-C6-N7-C8 -79°; C6-N7-C8-C9 -179°; C11-C12-C13-C14 -154°; S2 on C3 axial; N7 on C6 axial; C13 on C12 axial; hydrogen bond N7-H···O15 1.92 Å", "delta_e_kj_per_mol": 3.5}
{"conformer": "4", "shape": "C1-S2-C3-C4 75°; C5-C6-N7-C8 -160°; C6-N7-C8-C9 -177°; C11-C12-C13-C14 69°; S2 on C3 equatorial; N7 on C6 equatorial; C13 on C12 equatorial", "delta_e_kj_per_mol": 6.4}
{"conformer": "5", "shape": "C1-S2-C3-C4 74°; C5-C6-N7-C8 -81°; C6-N7-C8-C9 -179°; C11-C12-C13-C14 74°; S2 on C3 equatorial; N7 on C6 equatorial; C13 on C12 equatorial", "delta_e_kj_per_mol": 6.5}

CS[C@@H]1CC[C@H](NC(C)=O)C[C@@H]1C(C)=O

{"conformer": "1", "shape": "C1-S2-C3-C4 -73°; C5-C6-N7-C8 80°; C6-N7-C8-C9 -178°; C11-C12-C13-C14 -178°; S2 on C3 axial; N7 on C6 equatorial; C13 on C12 equatorial", "delta_e_kj_per_mol": 0.0}
{"conformer": "2", "shape": "C1-S2-C3-C4 -122°; C5-C6-N7-C8 160°; C6-N7-C8-C9 179°; C11-C12-C13-C14 23°; S2 on C3 axial; N7 on C6 equatorial; C13 on C12 equatorial", "delta_e_kj_per_mol": 0.2}
{"conformer": "3", "shape": "C1-S2-C3-C4 -123°; C5-C6-N7-C8 162°; C6-N7-C8-C9 176°; C11-C12-C13-C14 18°; S2 on C3 axial; N7 on C6 equatorial; C13 on C12 equatorial", "delta_e_kj_per_mol": 0.3}
{"conformer": "4", "shape": "C1-S2-C3-C4 -88°; C5-C6-N7-C8 82°; C6-N7-C8-C9 -174°; C11-C12-C13-C14 -7°; S2 on C3 axial; N7 on C6 equatorial; C13 on C12 equatorial", "delta_e_kj_per_mol": 5.1}
{"conformer": "5", "shape": "C1-S2-C3-C4 -83°; C5-C6-N7-C8 83°; C6-N7-C8-C9 -176°; C11-C12-C13-C14 -10°; S2 on C3 axial; N7 on C6 equatorial; C13 on C12 equatorial", "delta_e_kj_per_mol": 5.2}

C=COCC(=C)Oc1ccccc1

{"conformer": "1", "shape": "C1-C2-O3-C4 -1°; C2-O3-C4-C5 -179°; O3-C4-C5-C6 1°; C4-C5-O7-C8 -175°; C5-O7-C8-C9 81°", "delta_e_kj_per_mol": 0.0}
{"conformer": "2", "shape": "C1-C2-O3-C4 1°; C2-O3-C4-C5 177°; O3-C4-C5-C6 114°; C4-C5-O7-C8 173°; C5-O7-C8-C9 103°", "delta_e_kj_per_mol": 1.7}
{"conformer": "3", "shape": "C1-C2-O3-C4 -5°; C2-O3-C4-C5 82°; O3-C4-C5-C6 11°; C4-C5-O7-C8 -176°; C5-O7-C8-C9 87°", "delta_e_kj_per_mol": 2.4}
{"conformer": "4", "shape": "C1-C2-O3-C4 0°; C2-O3-C4-C5 -179°; O3-C4-C5-C6 8°; C4-C5-O7-C8 74°; C5-O7-C8-C9 19°", "delta_e_kj_per_mol": 4.5}
{"conformer": "5", "shape": "C1-C2-O3-C4 -3°; C2-O3-C4-C5 -175°; O3-C4-C5-C6 -122°; C4-C5-O7-C8 50°; C5-O7-C8-C9 -137°", "delta_e_kj_per_mol": 7.3}

C[Si](C)(C)[C@@]1([C@@H](N)Cl)CS[C@@H](Cl)C1

{"conformer": "1", "shape": "C1-Si2-C5-C6 156°; Si2-C5-C6-N7 -74°; C5-C6-N7-H24 62°", "delta_e_kj_per_mol": 0.0}
{"conformer": "2", "shape": "C1-Si2-C5-C6 -83°; Si2-C5-C6-N7 -69°; C5-C6-N7-H24 64°", "delta_e_kj_per_mol": 3.7}
{"conformer": "3", "shape": "C1-Si2-C5-C6 54°; Si2-C5-C6-N7 59°; C5-C6-N7-H24 178°", "delta_e_kj_per_mol": 6.4}
{"conformer": "4", "shape": "C1-Si2-C5-C6 -77°; Si2-C5-C6-N7 52°; C5-C6-N7-H24 60°", "delta_e_kj_per_mol": 10.7}

C[Si](C)(C)[C@@]1([C@H](N)Cl)CS[C@H](Cl)C1

{"conformer": "1", "shape": "C1-Si2-C5-C6 -153°; Si2-C5-C6-N7 -59°; C5-C6-N7-H24 178°", "delta_e_kj_per_mol": 0.0}
{"conformer": "2", "shape": "C1-Si2-C5-C6 53°; Si2-C5-C6-N7 56°; C5-C6-N7-H24 -68°", "delta_e_kj_per_mol": 1.1}
{"conformer": "3", "shape": "C1-Si2-C5-C6 94°; Si2-C5-C6-N7 69°; C5-C6-N7-H24 172°", "delta_e_kj_per_mol": 4.0}
{"conformer": "4", "shape": "C1-Si2-C5-C6 79°; Si2-C5-C6-N7 -56°; C5-C6-N7-H24 -59°", "delta_e_kj_per_mol": 5.9}
{"conformer": "5", "shape": "C1-Si2-C5-C6 56°; Si2-C5-C6-N7 -162°; C5-C6-N7-H24 -52°", "delta_e_kj_per_mol": 9.8}